Enthalpies of isomers, computed (gas phase, 298.15 K, ±0.013 eV)

**C12H10F3NO2**

isomer	ΔH relative to the lowest isomer listed (eV)
O=C(O)C/C=C/C=N/c1ccc(C(F)(F)F)cc1	0.000
O=C(O)C/C=C\C=N\c1ccc(C(F)(F)F)cc1	0.047
O=C(O)C/C=C/C=N\c1ccc(C(F)(F)F)cc1	0.103
O=C(O)C/C=C\C=N/c1ccc(C(F)(F)F)cc1	0.198

**C16H25FNO2P**

isomer	ΔH relative to the lowest isomer listed (eV)
CC(=O)NC[C@](C)(CP(C)C)c1ccccc1[C@H](F)CO	0.000
CC(=O)NC[C@](C)(CP(C)C)c1ccccc1[C@@H](F)CO	0.113

**C17H23ClN2O4**

isomer	ΔH relative to the lowest isomer listed (eV)
Cc1ccc(O[C@H](C)Cl)c(C(=O)O[C@]2([C@@H](C)/C=N/O)CCCN2)c1	0.000
Cc1ccc(O[C@H](C)Cl)c(C(=O)O[C@]2([C@H](C)/C=N\O)CCCN2)c1	0.112
Cc1ccc(O[C@H](C)Cl)c(C(=O)O[C@]2([C@H](C)/C=N/O)CCCN2)c1	0.125
Cc1ccc(O[C@H](C)Cl)c(C(=O)O[C@@]2([C@H](C)/C=N/O)CCCN2)c1	0.158

**C11H21NO3**

isomer	ΔH relative to the lowest isomer listed (eV)
CN(CCO)[C@H]1COC[C@H]2COCC[C@@H]21	0.000
CN(CCO)[C@H]1COC[C@H]2COCC[C@H]21	0.138
CN(CCO)[C@H]1COC[C@@H]2COCC[C@@H]21	0.189
CN(CCO)[C@H]1COC[C@@H]2COCC[C@H]21	0.301